Geometry (computed, gas phase, Å, at the energy minimum)

NC[C@H]1CCN[C@@H]1F, C5H11FN2

Rotational constants (GHz): 3.030, 1.629, 1.292

19
NC[C@H]1CCN[C@@H]1F C5H11FN2
N -0.1654 -2.5232 -0.6805
C 0.1150 -1.5585 0.3787
C -0.5378 -0.2198 0.0701
C -0.2999 0.8125 1.1945
C 0.3719 2.0001 0.4992
N 1.0166 1.3480 -0.6414
C 0.0774 0.4299 -1.1628
F -0.9569 1.0986 -1.8709
H -1.1462 -2.7717 -0.6770
H 0.3529 -3.3777 -0.5321
H -0.2151 -1.8853 1.3718
H 1.1957 -1.4128 0.4313
H -1.6003 -0.3740 -0.1198
H -1.2197 1.1010 1.6970
H 0.3723 0.3903 1.9422
H -0.3728 2.7371 0.1870
H 1.1115 2.4950 1.1246
H 1.3902 1.9765 -1.3374
H 0.5108 -0.2659 -1.8743

NC[C@H]1CCN[C@H]2CCOCN[C@@H]12, C9H19N3O

Rotational constants (GHz): 1.143, 0.719, 0.503

32
NC[C@H]1CCN[C@H]2CCOCN[C@@H]12 C9H19N3O
N 2.1820 2.1030 0.6495
C 0.7570 2.4581 0.6860
C -0.1058 1.5168 -0.1543
C 0.4317 1.3427 -1.5736
C -0.5206 0.4859 -2.3905
N -0.7034 -0.7942 -1.7258
C -1.3138 -0.6524 -0.4093
C -1.6794 -2.0279 0.1358
C -0.5273 -2.8396 0.7067
O -0.1528 -2.3102 1.9720
C 0.8825 -1.3522 1.9488
N 0.8696 -0.5697 0.7457
C -0.3685 0.1556 0.5026
H 2.5775 2.3399 -0.2509
H 2.6898 2.6442 1.3359
H 0.4305 2.4041 1.7263
H 0.5788 3.4843 0.3448
H -1.0862 1.9998 -0.2374
H 0.5505 2.3207 -2.0487
H 1.4055 0.8518 -1.5507
H -1.4727 1.0306 -2.5075
H -0.1151 0.3087 -3.3863
H -1.2812 -1.3980 -2.2955
H -2.2460 -0.0629 -0.4774
H -2.1614 -2.5975 -0.6656
H -2.4181 -1.9149 0.9318
H -0.8616 -3.8583 0.9010
H 0.3178 -2.8655 0.0192
H 1.8635 -1.8349 2.0140
H 0.7153 -0.7651 2.8629
H 1.6629 0.0612 0.7405
H -0.9008 0.3360 1.4501

NC[C@H]1CCOCCc2c(COc3cccnc3)cncc21, C17H21N3O2

Rotational constants (GHz): 0.615, 0.147, 0.129

43
NC[C@H]1CCOCCc2c(COc3cccnc3)cncc21 C17H21N3O2
N 2.6290 -1.5192 3.7365
C 3.4034 -0.7079 2.8039
C 2.4849 0.0485 1.8457
C 3.3142 0.9939 0.9681
C 2.5333 2.1362 0.3430
O 1.6317 1.6805 -0.6504
C 0.2653 1.8072 -0.3296
C -0.1928 0.8896 0.8138
C 0.3088 -0.5106 0.6161
C -0.4563 -1.4664 -0.0646
C -1.8630 -1.2064 -0.5043
O -1.8352 -0.2954 -1.6014
C -3.0333 0.0839 -2.1199
C -2.9885 0.9653 -3.1986
C -4.1810 1.3829 -3.7569
C -5.3780 0.9094 -3.2227
N -5.4308 0.0662 -2.1964
C -4.2762 -0.3407 -1.6546
C 0.1046 -2.7097 -0.3338
N 1.3411 -3.0604 0.0112
C 2.0480 -2.1513 0.6837
C 1.5958 -0.8783 1.0354
H 3.2362 -1.9431 4.4241
H 2.1628 -2.2751 3.2516
H 4.1573 -1.2697 2.2380
H 3.9471 0.0357 3.3874
H 1.8418 0.6546 2.4876
H 4.1034 1.4370 1.5832
H 3.8041 0.4286 0.1725
H 1.9976 2.6967 1.1170
H 3.2285 2.8253 -0.1403
H -0.2698 1.5376 -1.2359
H 0.0264 2.8452 -0.0724
H -1.2826 0.9198 0.8371
H 0.1537 1.2852 1.7671
H -2.4583 -0.7805 0.3082
H -2.3333 -2.1419 -0.8166
H -2.0300 1.2947 -3.5740
H -4.1903 2.0637 -4.5956
H -6.3272 1.2192 -3.6384
H -4.3628 -1.0289 -0.8261
H -0.4769 -3.4583 -0.8598
H 3.0474 -2.4635 0.9611

NC[C@H]1CCSC[C@H]1NO, C6H14N2OS

Rotational constants (GHz): 1.413, 0.929, 0.634

24
NC[C@H]1CCSC[C@H]1NO C6H14N2OS
N -2.4692 1.1166 1.2692
C -1.0517 0.7783 1.3964
C -0.6002 -0.0530 0.2002
C -0.6479 0.7629 -1.0910
C -0.3225 -0.0677 -2.3220
S 1.3414 -0.7725 -2.2578
C 1.1691 -1.6398 -0.6836
C 0.7631 -0.7023 0.4550
N 1.7570 0.3346 0.7213
O 2.9779 -0.3426 1.0904
H -3.0398 0.2967 1.4310
H -2.7346 1.7947 1.9696
H -0.8154 0.2319 2.3174
H -0.4808 1.7054 1.4252
H -1.3108 -0.8833 0.0903
H 0.0487 1.6030 -1.0234
H -1.6491 1.1853 -1.1860
H -1.0435 -0.8797 -2.4394
H -0.3538 0.5387 -3.2260
H 2.1407 -2.0818 -0.4714
H 0.4387 -2.4438 -0.7907
H 0.6938 -1.2945 1.3710
H 1.9992 0.7470 -0.1775
H 3.1899 0.0658 1.9318

NC[C@H]1CCSCS[C@]2(C(=O)O)N[C@@H](C(F)F)C[C@@H]12, C11H18F2N2O2S2

Rotational constants (GHz): 0.421, 0.236, 0.206

37
NC[C@H]1CCSCS[C@]2(C(=O)O)N[C@@H](C(F)F)C[C@@H]12 C11H18F2N2O2S2
N -0.2898 2.7047 2.4821
C 0.0101 2.0483 1.2094
C -0.6417 0.6653 1.1893
C -2.1555 0.7904 0.9897
C -2.9105 -0.5413 1.1238
S -3.6583 -1.2379 -0.3720
C -2.2922 -1.5794 -1.5010
S -1.4523 -0.1381 -2.1948
C 0.1220 -0.1764 -1.2635
C 0.8720 1.1129 -1.6317
O 2.0745 1.1966 -1.6422
O 0.0797 2.1442 -1.9543
N 0.8928 -1.3558 -1.6024
C 1.8194 -1.7149 -0.5234
C 3.2698 -1.5531 -0.9071
F 4.0466 -2.0266 0.1052
F 3.5344 -2.3180 -2.0048
C 1.4183 -0.8116 0.6465
C 0.0026 -0.3694 0.2703
H 0.2402 2.2742 3.2290
H -0.0130 3.6764 2.4541
H 1.0856 1.9654 1.0145
H -0.4166 2.6589 0.4149
H -0.4921 0.2492 2.1953
H -2.3652 1.2402 0.0200
H -2.5160 1.4819 1.7510
H -2.2972 -1.3015 1.6113
H -3.7896 -0.4109 1.7553
H -1.5499 -2.2635 -1.0927
H -2.7705 -2.0872 -2.3368
H 0.6686 2.8762 -2.1832
H 1.3036 -1.3344 -2.5245
H 1.6912 -2.7703 -0.2689
H 3.5587 -0.5297 -1.1275
H 1.4361 -1.3377 1.5985
H 2.0944 0.0416 0.7154
H -0.6104 -1.2687 0.3554

NC[C@H]1CCSCS[C@@]2(C(=O)O)N[C@H](C(F)F)C[C@@H]12, C11H18F2N2O2S2

Rotational constants (GHz): 0.440, 0.235, 0.206

37
NC[C@H]1CCSCS[C@@]2(C(=O)O)N[C@H](C(F)F)C[C@@H]12 C11H18F2N2O2S2
N 0.5831 -3.2446 -1.5275
C 0.5353 -2.4080 -0.3319
C 0.1226 -0.9807 -0.6969
C -1.2352 -0.9912 -1.4245
C -1.1222 -0.7890 -2.9360
S -1.3567 0.9126 -3.5023
C -0.1486 1.8240 -2.5357
S -0.6560 2.2624 -0.8358
C 0.4493 1.3976 0.3443
C 1.9284 1.6209 0.0121
O 2.4236 1.2981 -1.0364
O 2.6431 2.1471 1.0046
N 0.1236 1.9832 1.6494
C -0.7909 1.0993 2.3936
C -0.1687 0.7632 3.7324
F 0.9518 0.0117 3.5672
F -1.0415 0.0223 4.4621
C -1.0006 -0.1297 1.5067
C 0.1992 -0.1097 0.5609
H 1.3841 -2.9922 -2.0926
H 0.7035 -4.2160 -1.2759
H 1.4856 -2.3776 0.2134
H -0.2126 -2.8321 0.3428
H 0.8898 -0.6027 -1.3793
H -1.9040 -0.2284 -1.0315
H -1.7061 -1.9594 -1.2477
H -1.9140 -1.3287 -3.4552
H -0.1741 -1.1712 -3.3112
H -0.0198 2.7717 -3.0534
H 0.8175 1.3304 -2.4956
H 2.0127 2.2655 1.7410
H -0.2544 2.9160 1.5414
H -1.7326 1.6053 2.6086
H 0.1040 1.6456 4.3104
H -1.0571 -1.0467 2.0898
H -1.9299 -0.0174 0.9538
H 1.0674 -0.4516 1.1348